Bond strengths (calculated, isolated molecules, 298.15 K, ±2 kJ/mol)

c1[nH]cc2c1COCN2

bond	radicals formed	bond dissociation enthalpy (kJ/mol)
N-H	c1[nH]cc2c1COC[N]2 + [H] (hydrogen atom)	335.4
N-H	C1=C2COCNC2=C[N]1 + [H] (hydrogen atom)	352.2
C-H	[CH]1OCNc2c[nH]cc21 + [H] (hydrogen atom)	355.5
C-H	[CH]1Nc2c[nH]cc2CO1 + [H] (hydrogen atom)	382.1
C-H	[c]1[nH]cc2c1NCOC2 + [H] (hydrogen atom)	473.7
C-H	[c]1[nH]cc2c1COCN2 + [H] (hydrogen atom)	499.9

c1[nH]cc2c1OCO2

bond	radicals formed	bond dissociation enthalpy (kJ/mol)
N-H	C1=C2OCOC2=C[N]1 + [H] (hydrogen atom)	377.2
C-H	[CH]1Oc2c[nH]cc2O1 + [H] (hydrogen atom)	388.7
C-H	[c]1[nH]cc2c1OCO2 + [H] (hydrogen atom)	503.2

c1[nH]nc2c1C1CCCCCC1N2

bond	radicals formed	bond dissociation enthalpy (kJ/mol)
C-H	c1[nH]nc2c1[C]1CCCCCC1N2 + [H] (hydrogen atom)	352.2
N-H	c1[nH]nc2c1C1CCCCCC1[N]2 + [H] (hydrogen atom)	355.4
C-H	c1[nH]nc2c1C1CCCCC[C]1N2 + [H] (hydrogen atom)	375.0
N-H	C1=C2C(=N[N]1)NC1CCCCCC21 + [H] (hydrogen atom)	379.7
C-H	[CH]1CCCC2Nc3n[nH]cc3C2C1 + [H] (hydrogen atom)	401.9
C-H	[CH]1CCCC2c3c[nH]nc3NC2C1 + [H] (hydrogen atom)	408.4
C-H	[CH]1CCCCC2Nc3n[nH]cc3C12 + [H] (hydrogen atom)	409.0
C-H	[CH]1CCC2Nc3n[nH]cc3C2CC1 + [H] (hydrogen atom)	409.1
C-H	[CH]1CCCCC2c3c[nH]nc3NC12 + [H] (hydrogen atom)	409.3
C-H	[c]1[nH]nc2c1C1CCCCCC1N2 + [H] (hydrogen atom)	496.0

c1[nH]nc2c1CCC2

bond	radicals formed	bond dissociation enthalpy (kJ/mol)
C-H	[CH]1CCc2n[nH]cc21 + [H] (hydrogen atom)	371.8
C-H	[CH]1CCc2c[nH]nc21 + [H] (hydrogen atom)	374.1
C-H	[CH]1Cc2c[nH]nc2C1 + [H] (hydrogen atom)	405.9
N-H	C1=C2CCCC2=N[N]1 + [H] (hydrogen atom)	438.0
C-H	[c]1[nH]nc2c1CCC2 + [H] (hydrogen atom)	497.4

c1[nH]nc2c1CCNC2

bond	radicals formed	bond dissociation enthalpy (kJ/mol)
C-H	[CH]1NCCc2c[nH]nc21 + [H] (hydrogen atom)	345.0
C-H	[CH]1CNCc2n[nH]cc21 + [H] (hydrogen atom)	372.2
C-H	[CH]1Cc2c[nH]nc2CN1 + [H] (hydrogen atom)	387.4
N-H	c1[nH]nc2c1CC[N]C2 + [H] (hydrogen atom)	398.8
N-H	C1=C2CCNCC2=N[N]1 + [H] (hydrogen atom)	437.2
C-H	[c]1[nH]nc2c1CCNC2 + [H] (hydrogen atom)	497.9

c1[nH]nc2c1CCS2

bond	radicals formed	bond dissociation enthalpy (kJ/mol)
C-H	[CH]1CSc2n[nH]cc21 + [H] (hydrogen atom)	364.4
C-H	[CH]1Cc2c[nH]nc2S1 + [H] (hydrogen atom)	381.0
N-H	C1=C2CCSC2=N[N]1 + [H] (hydrogen atom)	406.8
C-H	[c]1[nH]nc2c1CCS2 + [H] (hydrogen atom)	497.5

c1[nH]nc2c1CSC1CCCCC21

bond	radicals formed	bond dissociation enthalpy (kJ/mol)
C-H	[CH]1SC2CCCCC2c2n[nH]cc21 + [H] (hydrogen atom)	347.5
C-H	c1[nH]nc2c1CSC1CCCC[C]21 + [H] (hydrogen atom)	371.2
C-H	c1[nH]nc2c1CS[C]1CCCCC12 + [H] (hydrogen atom)	389.3
C-H	[CH]1CCCC2c3n[nH]cc3CSC12 + [H] (hydrogen atom)	412.8
C-H	[CH]1CCC2c3n[nH]cc3CSC2C1 + [H] (hydrogen atom)	414.1
C-H	[CH]1CCC2SCc3c[nH]nc3C2C1 + [H] (hydrogen atom)	414.8
C-H	[CH]1CCCC2SCc3c[nH]nc3C12 + [H] (hydrogen atom)	416.8
N-H	C1=C2CSC3CCCCC3C2=N[N]1 + [H] (hydrogen atom)	440.6
C-H	[c]1[nH]nc2c1CSC1CCCCC21 + [H] (hydrogen atom)	498.3

c1[nH]nc2c1OCNC2

bond	radicals formed	bond dissociation enthalpy (kJ/mol)
C-H	[CH]1NCOc2c[nH]nc21 + [H] (hydrogen atom)	359.6
N-H	C1=C2OCNCC2=N[N]1 + [H] (hydrogen atom)	400.0
C-H	[CH]1NCc2n[nH]cc2O1 + [H] (hydrogen atom)	401.1
N-H	c1[nH]nc2c1OC[N]C2 + [H] (hydrogen atom)	418.2
C-H	[c]1[nH]nc2c1OCNC2 + [H] (hydrogen atom)	504.6